# Tautomers (computed, gas phase, 298.15 K, machine-learned potential, ±2 kJ/mol)

tautomer A: tautomer B; ΔH (A to B) (kJ/mol); ΔG (A to B) (kJ/mol); B at equilibrium (%)
CS(=O)(=O)C1=NC(C(=O)O)C=N1: CS(=O)(=O)c1nc(C(=O)O)c[nH]1; -111.6; -109.0; >99
CS(=O)(=O)C1=NC(=C(O)O)C=N1: CS(=O)(=O)c1nc(C(=O)O)c[nH]1; -105.1; -105.3; >99
CS(=O)(=O)c1ncc(C(=O)O)[nH]1: CS(=O)(=O)c1nc(C(=O)O)c[nH]1; -0.8; 0.1; 49
CS(=O)(=O)c1ncc(C(=N)O)[nH]1: CS(=O)(=O)c1nc(C(N)=O)c[nH]1; -68.2; -68.6; >99
CS(=O)(=O)c1ncc(C(N)=O)[nH]1: CS(=O)(=O)c1nc(C(N)=O)c[nH]1; -9.8; -8.3; 97
CS(=O)(=O)C1=NC(C(N)=O)C=N1: CS(=O)(=O)c1nc(C(N)=O)c[nH]1; -104.3; -103.4; >99
CS(=O)(=O)c1nc(C(=N)O)c[nH]1: CS(=O)(=O)c1nc(C(N)=O)c[nH]1; -53.8; -55.1; >99
CS(=O)(=O)c1ncc(C2CC2)[nH]1: CS(=O)(=O)c1nc(C2CC2)c[nH]1; -5.8; -5.6; 90
CS(=O)(=O)C1=NC(=CO)C=N1: CS(=O)(=O)c1nc(C=O)c[nH]1; -72.8; -74.1; >99
CS(=O)(=O)c1ncc(C=O)[nH]1: CS(=O)(=O)c1nc(C=O)c[nH]1; 1.7; 1.0; 40
CS(=O)(=O)C1=NC(C=O)C=N1: CS(=O)(=O)c1nc(C=O)c[nH]1; -112.0; -108.9; >99
CS(=O)(=O)c1ncc(CO)[nH]1: CS(=O)(=O)c1nc(CO)c[nH]1; -2.5; -2.6; 74
CS(=O)(=O)c1ncc(O)[nH]1: CS(=O)(=O)c1nc(O)c[nH]1; -9.5; -9.1; 98
CS(=O)(=O)C1=NCC(=O)N1: CS(=O)(=O)c1nc(O)c[nH]1; 16.0; 16.8; <1
CS(=O)(=O)C1=NCC(O)=N1: CS(=O)(=O)c1nc(O)c[nH]1; -33.0; -33.7; >99
CS(=O)(=O)C1=NC(=O)CN1: CS(=O)(=O)c1nc(O)c[nH]1; -5.2; -4.5; 86
CS(=O)(=O)C1=NCC(S)=N1: CS(=O)(=O)c1nc(S)c[nH]1; -57.7; -60.8; >99
CS(=O)(=O)C1=NCC(=S)N1: CS(=O)(=O)c1nc(S)c[nH]1; -26.4; -29.7; >99
CS(=O)(=O)C1=NC(=S)CN1: CS(=O)(=O)c1nc(S)c[nH]1; -52.5; -55.3; >99
CS(=O)(=O)c1ncc(S)[nH]1: CS(=O)(=O)c1nc(S)c[nH]1; 1.4; -1.4; 64
CS(=O)(=O)C1=NC(=[N+]([O-])O)C=N1: CS(=O)(=O)c1nc([N+](=O)[O-])c[nH]1; -87.0; -88.3; >99
CS(=O)(=O)c1ncc([N+](=O)[O-])[nH]1: CS(=O)(=O)c1nc([N+](=O)[O-])c[nH]1; -4.9; -5.3; 89
CS(=O)(=O)C1=NC([N+](=O)[O-])C=N1: CS(=O)(=O)c1nc([N+](=O)[O-])c[nH]1; -106.5; -104.7; >99